# Calculated conformers (gas phase, atoms numbered as in the SMILES, hydrogens last, ±0.004 eV)

## O=COCCO

conformer	shape	relative energy (eV)
1	O1-C2-O3-C4 5°; C2-O3-C4-C5 -72°; O3-C4-C5-O6 93°; C4-C5-O6-H12 -45°; hydrogen bond O6-H···O1 1.93 Å	0.000
2	O1-C2-O3-C4 1°; C2-O3-C4-C5 -178°; O3-C4-C5-O6 -63°; C4-C5-O6-H12 60°	0.002
3	O1-C2-O3-C4 0°; C2-O3-C4-C5 -83°; O3-C4-C5-O6 -179°; C4-C5-O6-H12 -75°	0.069
4	O1-C2-O3-C4 1°; C2-O3-C4-C5 -81°; O3-C4-C5-O6 -67°; C4-C5-O6-H12 171°	0.070
5	O1-C2-O3-C4 -1°; C2-O3-C4-C5 -179°; O3-C4-C5-O6 71°; C4-C5-O6-H12 -172°	0.076

## C=C(O)c1nnc(N(CC2CCNCC2)C[C@H](O)SC)c(N)c1F

conformer	shape	relative energy (eV)
1	C1-C2-O3-H27 179°; C1-C2-C4-N5 -179°; N6-C7-N8-C9 -14°; C7-N8-C9-C10 -97°; N8-C9-C10-C11 61°; C9 on C10 equatorial; hydrogen bond O3-H···N5 1.91 Å; hydrogen bond N22-H···O18 2.03 Å	0.000
2	C1-C2-O3-H27 -179°; C1-C2-C4-N5 178°; N6-C7-N8-C9 -120°; C7-N8-C9-C10 87°; N8-C9-C10-C11 -61°; C9 on C10 equatorial; hydrogen bond O3-H···N5 1.91 Å	0.046
3	C1-C2-O3-H27 180°; C1-C2-C4-N5 -180°; N6-C7-N8-C9 100°; C7-N8-C9-C10 150°; N8-C9-C10-C11 -60°; C9 on C10 equatorial; hydrogen bond O3-H···N5 1.91 Å	0.093
4	C1-C2-O3-H27 -180°; C1-C2-C4-N5 180°; N6-C7-N8-C9 -92°; C7-N8-C9-C10 -165°; N8-C9-C10-C11 -85°; C9 on C10 equatorial; hydrogen bond O3-H···N5 1.91 Å	0.132
5	C1-C2-O3-H27 -179°; C1-C2-C4-N5 179°; N6-C7-N8-C9 -72°; C7-N8-C9-C10 -70°; N8-C9-C10-C11 164°; C9 on C10 equatorial; hydrogen bond O3-H···N5 1.91 Å	0.194

## C#CC/C=C\C(=O)CCC=C

conformer	shape	relative energy (eV)
1	C2-C3-C4-C5 -171°; C4-C5-C6-O7 -6°; C5-C6-C8-C9 -174°; C6-C8-C9-C10 69°; C8-C9-C10-C11 116°	0.000
2	C2-C3-C4-C5 -177°; C4-C5-C6-O7 -2°; C5-C6-C8-C9 179°; C6-C8-C9-C10 178°; C8-C9-C10-C11 119°	0.003
3	C2-C3-C4-C5 -169°; C4-C5-C6-O7 -8°; C5-C6-C8-C9 -178°; C6-C8-C9-C10 -179°; C8-C9-C10-C11 -117°	0.005
4	C2-C3-C4-C5 -152°; C4-C5-C6-O7 -15°; C5-C6-C8-C9 176°; C6-C8-C9-C10 -70°; C8-C9-C10-C11 -116°	0.005
5	C2-C3-C4-C5 135°; C4-C5-C6-O7 34°; C5-C6-C8-C9 63°; C6-C8-C9-C10 58°; C8-C9-C10-C11 -115°	0.023

## C=C[C@H]1[C@H](C#N)SC[C@@]2(O)CCC[C@H]12

conformer	shape	relative energy (eV)
1	C1-C2-C3-C4 115°; C8-C9-O10-H22 -44°; C2 on C3 equatorial; C5 on C4 equatorial; O10 on C9 axial; C11 on C9 equatorial; C13 on C14 equatorial	0.000
2	C1-C2-C3-C4 -101°; C8-C9-O10-H22 -42°; C2 on C3 equatorial; C5 on C4 equatorial; O10 on C9 axial; C11 on C9 equatorial; C13 on C14 equatorial	0.038
3	C1-C2-C3-C4 115°; C8-C9-O10-H22 54°; C2 on C3 equatorial; C5 on C4 equatorial; O10 on C9 axial; C11 on C9 equatorial; C13 on C14 equatorial	0.137
4	C1-C2-C3-C4 117°; C8-C9-O10-H22 168°; C2 on C3 equatorial; C5 on C4 equatorial; O10 on C9 axial; C11 on C9 equatorial; C13 on C14 equatorial	0.176
5	C1-C2-C3-C4 -99°; C8-C9-O10-H22 167°; C2 on C3 equatorial; C5 on C4 equatorial; O10 on C9 axial; C11 on C9 equatorial; C13 on C14 equatorial	0.215

## C=C[C@H]1[C@@H](C#N)SC[C@]2(O)CCC[C@@H]12

conformer	shape	relative energy (eV)
1	C1-C2-C3-C4 131°; C8-C9-O10-H22 45°; C2 on C3 axial; C5 on C4 equatorial; O10 on C9 axial; C11 on C9 equatorial; C13 on C14 equatorial	0.000
2	C1-C2-C3-C4 0°; C8-C9-O10-H22 61°; C2 on C3 axial; C5 on C4 equatorial; O10 on C9 axial; C11 on C9 equatorial; C13 on C14 equatorial	0.025
3	C1-C2-C3-C4 118°; C8-C9-O10-H22 -66°; C2 on C3 axial; C5 on C4 equatorial; O10 on C9 axial; C11 on C9 equatorial; C13 on C14 equatorial	0.088
4	C1-C2-C3-C4 110°; C8-C9-O10-H22 -52°	0.232

## CP(C)CC(=O)/C=C/C(=O)O

conformer	shape	relative energy (eV)
1	C1-P2-C4-C5 58°; P2-C4-C5-O6 -85°; C4-C5-C7-C8 178°; C7-C8-C9-O10 -1°; C8-C9-O11-H22 -180°	0.000
2	C1-P2-C4-C5 174°; P2-C4-C5-O6 -102°; C4-C5-C7-C8 178°; C7-C8-C9-O10 0°; C8-C9-O11-H22 180°	0.016
3	C1-P2-C4-C5 167°; P2-C4-C5-O6 -98°; C4-C5-C7-C8 -7°; C7-C8-C9-O10 0°; C8-C9-O11-H22 -180°	0.025
4	C1-P2-C4-C5 73°; P2-C4-C5-O6 -103°; C4-C5-C7-C8 177°; C7-C8-C9-O10 -179°; C8-C9-O11-H22 -180°	0.030
5	C1-P2-C4-C5 67°; P2-C4-C5-O6 -98°; C4-C5-C7-C8 -5°; C7-C8-C9-O10 -179°; C8-C9-O11-H22 -180°	0.030